Conformers (computed, gas phase, atoms numbered as in the SMILES, hydrogens last, ±0.4 kJ/mol)

**Brc1c[nH]c2cc(C3CC3)ccc12**

conformer: shape, relative energy (kJ/mol)
1: C6-C7-C8-C9 144°, 0.00
2: C6-C7-C8-C9 36°, 1.11
3: C6-C7-C8-C9 -38°, 2.92

**C#Cc1c[nH]c2cc(C(=O)OC)ccc12**

1: C7-C8-C9-O10 0°; C8-C9-O11-C12 180°, 0.00
2: C7-C8-C9-O10 -180°; C8-C9-O11-C12 180°, 1.06

**C#Cc1c[nH]c2cc(C(C)=O)ccc12**

1: C7-C8-C9-C10 -180°, 0.00
2: C7-C8-C9-C10 0°, 2.91

**C#Cc1ccc2c(C(C)(C)C)c[nH]c2c1**

1: C6-C7-C8-C9 -60°, 0.00
2: C6-C7-C8-C9 -1°, 11.89

**C#Cc1ccc2c(C(C)C)c[nH]c2c1**

1: C6-C7-C8-C9 69°, 0.00
2: C6-C7-C8-C9 -63°, 2.27
3: C6-C7-C8-C9 118°, 5.05

**C#Cc1ccc2c(C=O)c[nH]c2c1**

1: C6-C7-C8-O9 0°, 0.00
2: C6-C7-C8-O9 -180°, 6.23